**Vibrations (calculated, isolated molecules, harmonic)**

COC(=O)N[C@H](OC(C)=O)C(=O)O, C6H9NO6:

Frequencies (harmonic, cm-1): 35, 64, 74, 86, 88, 108, 131, 163, 178, 227, 239, 300, 312, 359, 394, 477, 506, 598, 608, 641, 680, 735, 766, 798, 820, 920, 957, 971, 1017, 1042, 1078, 1098, 1190, 1224, 1230, 1247, 1280, 1317, 1374, 1399, 1421, 1445, 1478, 1481, 1487, 1498, 1511, 1561, 1757, 1795, 1844, 3068, 3070, 3105, 3146, 3153, 3184, 3187, 3504, 3629
Zero-point energy: 437 kJ/mol
Entropy at 298.15 K (vibrations below 60 cm^-1 counted as 60): 494.2 J/(mol K)
Rotational constants (GHz): 1.127, 0.524, 0.392

COC(=O)N[C@H](SC)C(=O)O, C5H9NO4S:

Frequencies (harmonic, cm-1): 33, 53, 68, 82, 121, 128, 157, 164, 188, 227, 275, 310, 346, 381, 469, 564, 600, 637, 690, 734, 740, 791, 814, 918, 984, 994, 1009, 1086, 1160, 1190, 1201, 1228, 1250, 1262, 1331, 1356, 1414, 1475, 1477, 1495, 1497, 1512, 1552, 1791, 1819, 3049, 3068, 3107, 3144, 3151, 3153, 3180, 3639, 3767
Zero-point energy: 400 kJ/mol
Entropy at 298.15 K (vibrations below 60 cm^-1 counted as 60): 477.6 J/(mol K)
Rotational constants (GHz): 1.495, 0.580, 0.469

CO[C@H](NC#N)C(=O)O, C4H6N2O3:

Frequencies (harmonic, cm-1): 32, 59, 110, 138, 190, 225, 280, 370, 396, 445, 498, 532, 581, 618, 668, 752, 961, 1014, 1083, 1151, 1172, 1185, 1199, 1228, 1309, 1384, 1420, 1481, 1500, 1510, 1520, 1824, 2296, 3022, 3032, 3099, 3166, 3571, 3766
Zero-point energy: 292 kJ/mol
Entropy at 298.15 K (vibrations below 60 cm^-1 counted as 60): 404.5 J/(mol K)
Rotational constants (GHz): 2.260, 1.231, 0.900